Calculated enthalpies of homolysis (isolated molecules, 298.15 K, ±0.5 kcal/mol):

N#Cc1ccc(C#N)nc1:

bond: radicals formed; enthalpy of homolysis (kcal/mol)
C-C: [C]#N + N#Cc1cc[c]cn1; 131.3
C-C: N#Cc1cc[c]nc1 + [C]#N; 124.6
C-H: N#Cc1[c]cc(C#N)nc1 + [H]; 114.9
C-H: N#Cc1c[c]c(C#N)nc1 + [H]; 115.3
C-H: N#Cc1[c]nc(C#N)cc1 + [H]; 109.7

N#Cc1ccc(C(=O)O)cn1:

C-C: [C]#N + O=C(O)c1cc[c]nc1; 125.1
C-C: N#Cc1cc[c]cn1 + O=[C]O; 106.1
C-O: N#Cc1ccc([C]=O)cn1 + [OH]; 110.6
C-H: N#Cc1[c]cc(C(=O)O)cn1 + [H]; 115.0
C-H: N#Cc1c[c]c(C(=O)O)cn1 + [H]; 114.4
O-H: N#Cc1ccc(C([O])=O)cn1 + [H]; 111.5
C-H: N#Cc1ccc(C(=O)O)[c]n1 + [H]; 109.3

N#Cc1ccc(C(F)(F)F)cn1:

C-C: [C]#N + FC(F)(F)c1cc[c]nc1; 124.8
C-C: N#Cc1cc[c]cn1 + F[C](F)F; 108.7
C-F: N#Cc1ccc([C](F)F)cn1 + [F]; 116.5
C-H: N#Cc1[c]cc(C(F)(F)F)cn1 + [H]; 115.3
C-H: N#Cc1c[c]c(C(F)(F)F)cn1 + [H]; 114.4
C-H: N#Cc1ccc(C(F)(F)F)[c]n1 + [H]; 109.1

N#Cc1ccc(C(F)(F)F)nc1:

C-C: [C]#N + FC(F)(F)c1cc[c]cn1; 131.7
C-C: N#Cc1cc[c]nc1 + F[C](F)F; 103.3
C-F: N#Cc1ccc([C](F)F)nc1 + [F]; 116.5
C-H: N#Cc1[c]cc(C(F)(F)F)nc1 + [H]; 114.7
C-H: N#Cc1c[c]c(C(F)(F)F)nc1 + [H]; 115.2
C-H: N#Cc1[c]nc(C(F)(F)F)cc1 + [H]; 109.6